# Electron affinities of radicals (calculated, isolated molecules, 298.15 K, machine-learned potential, ±2 kJ/mol)

radical                  anion                     electron affinity (kJ/mol)
NC(=O)[C]1CC(F)C(=O)O1   NC(=O)[C-]1CC(F)C(=O)O1   188
NC(=O)C1C[C](F)C(=O)O1   NC(=O)C1C[C-](F)C(=O)O1   203
[NH]C(=O)C1CC(F)C(=O)O1  [NH-]C(=O)C1CC(F)C(=O)O1  348